Electron affinities of radicals, calculated (isolated molecules, 298.15 K, machine-learned potential, ±0.02 eV):

radical: anion, electron affinity (eV)
- CC[N]C(=O)NC(C)C: CC[N-]C(=O)NC(C)C, 2.347
- CCNC(=O)[N]C(C)C: CCNC(=O)[N-]C(C)C, 2.406